# Computed hydration of the carbonyl group with O by substituent (gas phase, 298.15 K, ±3 kJ/mol)

| substituent | molecule | product | reaction enthalpy (kJ/mol) |
| --- | --- | --- | --- |
| 2-thienyl | COC(=O)CC(CC=O)c1cccs1 | COC(=O)CC(CC(O)O)c1cccs1 | -35 |
| cyano | COC(=O)CC(C#N)CC=O | COC(=O)CC(C#N)CC(O)O | -35 |
| acetamido | COC(=O)CC(CC=O)NC(C)=O | COC(=O)CC(CC(O)O)NC(C)=O | -33 |
| H | COC(=O)CCCC=O | COC(=O)CCCC(O)O | -31 |
| difluoromethyl | COC(=O)CC(CC=O)C(F)F | COC(=O)CC(CC(O)O)C(F)F | -30 |